Enthalpies of isomers (computed, isolated molecules, 298.15 K, ±0.3 kcal/mol)

C8H13Cl

isomer                   enthalpy above the lowest of these (kcal/mol)
C/C(=C\CCl)C1CCC1        24.5
CC(C)(C)C=C=CCCl         28.3
C#CC[C@@H](Cl)CCCC       31.5
C=C[C@H]1CC[C@H](Cl)CC1  0.0
CC(C)/C=C(\Cl)C1CC1      24.2

C13H15N

isomer                     enthalpy above the lowest of these (kcal/mol)
Cc1ccc(/N=C\C=C\C2CC2)cc1  2.5
Cc1ccc(/N=C/C=C/C2CC2)cc1  0.0
Cc1ccc(/N=C\C=C/C2CC2)cc1  4.4
Cc1ccc(/N=C/C=C\C2CC2)cc1  3.5